Computed bonds broken and formed (isolated molecules, 298.15 K, bond dissociation enthalpies in kcal/mol, ±0.6 kcal/mol)

Cc1ncc(-c2ccccc2)cn1 + bromine (BrBr) -> bromomethane (CBr) + Brc1ncc(-c2ccccc2)cn1: ΔH 0.7 kcal/mol
  broken: C-C in Cc1ncc(-c2ccccc2)cn1 103.0, Br-Br in bromine (BrBr) 46.0
  formed: C-Br in bromomethane (CBr) 70.2, C-Br in Brc1ncc(-c2ccccc2)cn1 78.1

CC(=O)NCC(=O)C=CCCc1ccccc1 + hydrogen ([H][H]) -> C=CCCc1ccccc1 + CC(=O)NCC=O: ΔH 1.9 kcal/mol
  broken: C-C in CC(=O)NCC(=O)C=CCCc1ccccc1 100.3, H-H in hydrogen ([H][H]) 104.1
  formed: C-H in C=CCCc1ccccc1 111.1, C-H in CC(=O)NCC=O 91.4

CC(C)c1nc(C#N)co1 + chlorine (ClCl) -> CC(CCl)c1nc(C#N)co1 + hydrogen chloride (Cl): ΔH -27.5 kcal/mol
  broken: C-H in CC(C)c1nc(C#N)co1 102.8, Cl-Cl in chlorine (ClCl) 57.8
  formed: C-Cl in CC(CCl)c1nc(C#N)co1 85.1, H-Cl in hydrogen chloride (Cl) 103.0